**Geometry, computed (gas phase, Å, at the energy minimum)**

42
C12H19BrF3NO5Si
C 1.378 3.518 -1.253
C -1.141 -0.067 -1.494
H -1.906 2.209 0.686
H -2.164 0.298 -1.451
Br -1.243 -1.405 -2.967
O 4.009 1.870 0.572
O 1.406 -2.434 -0.669
H 0.545 -4.011 -1.556
C 0.471 -3.186 -0.831
H -0.083 -1.400 2.899
H -0.490 1.531 -2.715
O -0.779 -0.645 -0.266
C -1.457 -1.768 0.141
H 5.186 0.196 -0.397
C -0.937 -2.521 1.302
O 4.295 -0.166 -0.364
F -3.832 -1.901 1.900
H 1.784 2.057 1.492
H 1.667 4.271 -0.519
H 2.297 3.070 -1.634
C -0.828 -3.115 -0.116
H -1.521 -3.909 -0.353
H -1.839 3.495 -0.522
H 1.002 -1.589 1.515
C 3.545 0.806 0.216
N 2.261 0.424 0.331
H 1.989 -0.465 -0.063
F -4.760 -0.803 0.306
C 0.248 -2.082 2.116
H 0.873 4.022 -2.078
C -3.600 -1.109 0.854
Si 0.288 2.226 -0.472
C 1.257 1.328 0.876
H 0.708 -2.946 2.593
F -3.039 0.005 1.323
H 0.590 0.767 1.530
H -1.718 -3.008 1.868
C -0.131 0.986 -1.840
O -2.845 -1.715 -0.092
H -1.021 3.695 1.024
C -1.265 2.972 0.244
H 0.803 0.500 -2.134
SMILES: C[C@@H]1[C@H](C=O)[C@@]1(O[C@H](Br)C[Si](C)(C)CNC(=O)O)OC(F)(F)F